**Acidities, computed (isolated molecules, 298.15 K, ±2 kJ/mol)**

C#CC1CCC(N)CC1CO:

| ion formed | atom | deprotonation enthalpy (kJ/mol) |
| --- | --- | --- |
| [C-]#CC1CCC(N)CC1CO | C | 1543.0 |
| C#CC1CCC(N)CC1C[O-] | O | 1549.4 |

CC(=O)Cc1ccc([N+](=O)[O-])s1:

| ion formed | atom | deprotonation enthalpy (kJ/mol) |
| --- | --- | --- |
| CC(=O)[CH-]c1ccc([N+](=O)[O-])s1 | C | 1369.5 |
| [CH2-]C(=O)Cc1ccc([N+](=O)[O-])s1 | C | 1467.2 |

N=C(N)CBr:

| ion formed | atom | deprotonation enthalpy (kJ/mol) |
| --- | --- | --- |
| N=C([NH-])CBr | N | 1502.9 |

CN(C)CC(=O)N(C)C:

| ion formed | atom | deprotonation enthalpy (kJ/mol) |
| --- | --- | --- |
| CN(C)[CH-]C(=O)N(C)C | C | 1564.5 |

CC(=O)C=Cc1cccc(OC(C)=O)c1:

| ion formed | atom | deprotonation enthalpy (kJ/mol) |
| --- | --- | --- |
| [CH2-]C(=O)Oc1cccc(C=CC(C)=O)c1 | C | 1487.2 |
| [CH2-]C(=O)C=Cc1cccc(OC(C)=O)c1 | C | 1498.8 |